Conformers, computed (isolated molecules, atoms numbered as in the SMILES, hydrogens last, ±0.4 kJ/mol)

OB(O)/C=C\P:

| conformer | shape | relative energy (kJ/mol) |
| --- | --- | --- |
| 1 | H7-O1-B2-O3 0°; O1-B2-O3-H8 -180°; O1-B2-C4-C5 -180°; C4-C5-P6-H11 -133° | 0.00 |
| 2 | H7-O1-B2-O3 180°; O1-B2-O3-H8 1°; O1-B2-C4-C5 179°; C4-C5-P6-H11 -53° | 7.31 |
| 3 | H7-O1-B2-O3 1°; O1-B2-O3-H8 1°; O1-B2-C4-C5 178°; C4-C5-P6-H11 -53° | 18.08 |

O/C=C/P:

| conformer | shape | relative energy (kJ/mol) |
| --- | --- | --- |
| 1 | H5-O1-C2-C3 -180°; C2-C3-P4-H8 132° | 0.00 |
| 2 | H5-O1-C2-C3 0°; C2-C3-P4-H8 -98° | 3.34 |
| 3 | H5-O1-C2-C3 0°; C2-C3-P4-H8 47° | 6.83 |

OC/C=C\P:

| conformer | shape | relative energy (kJ/mol) |
| --- | --- | --- |
| 1 | H6-O1-C2-C3 -62°; O1-C2-C3-C4 127°; C3-C4-P5-H11 118° | 0.00 |
| 2 | H6-O1-C2-C3 60°; O1-C2-C3-C4 33°; C3-C4-P5-H11 144° | 1.93 |
| 3 | H6-O1-C2-C3 177°; O1-C2-C3-C4 147°; C3-C4-P5-H11 74° | 5.12 |
| 4 | H6-O1-C2-C3 173°; O1-C2-C3-C4 136°; C3-C4-P5-H11 -134° | 6.26 |
| 5 | H6-O1-C2-C3 61°; O1-C2-C3-C4 112°; C3-C4-P5-H11 -143° | 7.77 |

P/C=C/[C@@H]1CO1:

| conformer | shape | relative energy (kJ/mol) |
| --- | --- | --- |
| 1 | H7-P1-C2-C3 -132°; C2-C3-C4-C5 67° | 0.00 |
| 2 | H7-P1-C2-C3 -19°; C2-C3-C4-C5 -152° | 0.97 |
| 3 | H7-P1-C2-C3 -21°; C2-C3-C4-C5 66° | 2.27 |

P/C=C\c1ccc(Cl)cc1:

| conformer | shape | relative energy (kJ/mol) |
| --- | --- | --- |
| 1 | H11-P1-C2-C3 136°; C2-C3-C4-C5 35° | 0.00 |
| 2 | H11-P1-C2-C3 46°; C2-C3-C4-C5 91° | 17.46 |

P/C=C\c1ccccc1:

| conformer | shape | relative energy (kJ/mol) |
| --- | --- | --- |
| 1 | H10-P1-C2-C3 -136°; C2-C3-C4-C5 -34° | 0.00 |
| 2 | H10-P1-C2-C3 47°; C2-C3-C4-C5 90° | 17.13 |